**Geometry, calculated (gas phase, Å, at the energy minimum)**

O=C[C@H](O)C(=O)OCC1CC1, C7H10O4:

21
C7H10O4
O 2.140 2.168 1.012
C 1.773 2.281 -0.126
C 2.036 1.242 -1.216
O 2.073 1.870 -2.462
C 0.924 0.206 -1.196
O 0.124 0.123 -2.099
O 0.947 -0.540 -0.107
C -0.135 -1.499 0.022
C -1.415 -0.842 0.419
C -1.562 -0.371 1.837
C -2.313 -1.584 1.371
H 1.221 3.165 -0.491
H 2.981 0.748 -0.988
H 1.312 1.537 -2.957
H -0.229 -2.037 -0.919
H 0.212 -2.174 0.801
H -1.895 -0.259 -0.352
H -2.120 0.536 2.010
H -0.720 -0.520 2.496
H -3.377 -1.501 1.219
H -1.978 -2.548 1.724

Rotational constants (GHz): 1.932, 0.657, 0.548

O=C[C@H](O)C(=O)OCCO, C5H8O5:

18
C5H8O5
O -1.800 -0.465 1.103
C -1.121 -0.039 2.003
C 0.386 0.217 1.928
O 0.694 1.331 2.718
C 0.786 0.448 0.488
O 0.992 1.555 0.055
O 0.824 -0.685 -0.193
C 0.899 -0.567 -1.633
C -0.474 -0.244 -2.181
O -1.424 -1.220 -1.826
H -1.553 0.232 2.979
H 0.896 -0.667 2.316
H 0.828 2.063 2.102
H 1.628 0.195 -1.897
H 1.226 -1.548 -1.964
H -0.413 -0.230 -3.268
H -0.778 0.752 -1.848
H -1.597 -1.128 -0.883

Rotational constants (GHz): 2.137, 1.009, 0.776

O=C[C@H](O)C(=O)OCCl, C4H5ClO4:

14
C4H5ClO4
O 1.725 -1.286 -1.973
C 0.861 -1.524 -1.169
C -0.395 -0.664 -1.119
O -0.350 0.343 -2.065
C -0.539 -0.191 0.321
O -0.850 -0.936 1.209
O -0.235 1.108 0.472
C -0.262 1.574 1.802
Cl 1.266 1.217 2.627
H 0.928 -2.345 -0.444
H -1.247 -1.331 -1.286
H 0.519 0.285 -2.485
H -0.366 2.649 1.745
H -1.056 1.099 2.364

Rotational constants (GHz): 2.387, 0.769, 0.724

O=C[C@H](O)C(=O)OC[N+](=O)[O-], C4H5NO6:

16
C4H5NO6
O 2.614 -1.683 -0.211
C 1.537 -1.293 -0.582
C 1.371 0.158 -1.029
O 2.566 0.845 -0.953
C 0.296 0.783 -0.159
O 0.453 1.510 0.770
O -0.932 0.339 -0.586
C -1.975 0.616 0.284
N -1.972 -0.368 1.434
O -2.908 -0.253 2.202
O -1.064 -1.174 1.507
H 0.648 -1.935 -0.612
H 0.985 0.139 -2.054
H 3.195 0.252 -0.519
H -1.902 1.597 0.742
H -2.913 0.468 -0.236

Rotational constants (GHz): 2.237, 0.686, 0.595

O=CCOC(=O)[C@H](O)Cl, C4H5ClO4:

14
C4H5ClO4
O 1.199 -2.078 -0.564
C 1.972 -1.306 -0.064
C 1.550 -0.115 0.763
O 0.139 -0.042 0.891
C -0.493 0.397 -0.196
O 0.036 0.770 -1.209
C -1.999 0.412 -0.019
O -2.629 0.448 -1.226
Cl -2.343 1.885 0.987
H 3.064 -1.421 -0.172
H 1.945 -0.217 1.772
H 1.951 0.793 0.311
H -2.355 -0.428 0.567
H -2.037 0.902 -1.841

Rotational constants (GHz): 2.865, 0.799, 0.702

CC(=O)C[C@H](CO)OP(=O)(O)O, C5H11O6P:

23
C5H11O6P
C -1.431 -2.435 -0.694
C -0.773 -1.431 0.200
O 0.034 -1.774 1.047
C -1.200 0.018 0.073
C -0.131 0.961 -0.491
C 0.265 0.637 -1.914
O 0.809 -0.664 -2.018
O 1.091 0.897 0.256
P 1.116 1.384 1.777
O 0.032 2.311 2.081
O 1.225 0.062 2.587
O 2.565 1.978 1.958
H -0.995 -3.417 -0.539
H -2.498 -2.464 -0.466
H -1.317 -2.130 -1.732
H -1.472 0.377 1.068
H -2.080 0.097 -0.565
H -0.523 1.978 -0.435
H 0.973 1.390 -2.265
H -0.615 0.663 -2.556
H 1.594 -0.686 -1.463
H 0.800 -0.690 2.111
H 2.532 2.938 1.981

Rotational constants (GHz): 1.363, 0.605, 0.522